Calculated isomers of C5H6BrNO3 (gas phase, 298.15 K, from a machine-learned potential, ±0.8 kJ/mol)

| isomer | ΔH relative to the lowest isomer listed (kJ/mol) |
| --- | --- |
| NC(=O)[C@@H]1C(=O)OC[C@H]1Br | 0.0 |
| NC(=O)[C@@H]1C(=O)OC[C@@H]1Br | 4.2 |